Isomers, computed (gas phase, 298.15 K)

C5H10BNO4 (±2 kJ/mol)

{"isomer": "O=CN(CB(O)O)C[C@@H]1CO1", "enthalpy_above_the_lowest_of_these_kj_per_mol": 10}
{"isomer": "N#CCCOCOCB(O)O", "enthalpy_above_the_lowest_of_these_kj_per_mol": 0}

C5H8FNO (±0.8 kJ/mol)

{"isomer": "O=C[C@@H]1CN[C@H](F)C1", "enthalpy_above_the_lowest_of_these_kj_per_mol": 3}
{"isomer": "O=C[C@@H]1CN[C@@H](F)C1", "enthalpy_above_the_lowest_of_these_kj_per_mol": 0}

C12H14F3N5O3S (±4 kJ/mol)

{"isomer": "CO[C@@H]([C@H]1CCCCS1)[C@@](C=O)(OC#N)c1nnn(C(F)(F)F)n1", "enthalpy_above_the_lowest_of_these_kj_per_mol": 271}
{"isomer": "C[C@@](COC(F)(F)F)(CSc1c[nH]nc1C(N)=O)c1cnoc1N", "enthalpy_above_the_lowest_of_these_kj_per_mol": 0}